# Bonds broken and formed (computed, isolated molecules, 298.15 K, bond dissociation enthalpies in kJ/mol, ±2 kJ/mol)

CCCC(Br)N(C)C + C (methane) → CC(Br)N(C)C + CCC (propane)
Broken: C-C in CCCC(Br)N(C)C 372.0, C-H in C (methane) 438.0
Formed: C-C in CC(Br)N(C)C 373.4, C-H in CCC (propane) 424.1
ΔH = 810.0 - 797.5 = 12.5 kJ/mol